**Calculated bonds broken and formed (gas phase, 298.15 K, bond dissociation enthalpies in kJ/mol, machine-learned potential, ±1.9 kJ/mol)**

CC(C)c1c[nH]cn1 + [H][H] → c1c[nH]cn1 + CCC: ΔH -20 kJ/mol
  broken: C-C in CC(C)c1c[nH]cn1 449, H-H in [H][H] 435
  formed: C-H in c1c[nH]cn1 492, C-H in CCC 412